**Heats of reaction, computed (isolated molecules, 298.15 K, from a machine-learned potential, ±1 kcal/mol)**

| reaction | type | reaction enthalpy (kcal/mol) | ΔG (kcal/mol) |
| --- | --- | --- | --- |
| CS(=O)(=O)C1(Cl)CCC(COc2cccc(C=O)c2)N1 + Cl -> CS(=O)(=O)C1CCC(COc2cccc(C=O)c2)N1 + ClCl | reverse of the chlorination of a saturated carbon | 29.8 | 28.8 |
| CS(=O)(=O)C1CCC(COc2cc(C=O)cc([N+](=O)[O-])c2)N1 + O -> CS(=O)(=O)C1CCC(COc2cccc(C=O)c2)N1 + O[N+](=O)[O-] | reverse of the nitration of the aromatic ring with nitric acid | 27.5 | 25.6 |
| COC(O)c1cccc(OCC2CCC(S(C)(=O)=O)N2)c1 -> CS(=O)(=O)C1CCC(COc2cccc(C=O)c2)N1 + CO | reverse of the addition of methanol to the carbonyl group | 7.4 | -5.4 |
| CS(=O)(=O)C1CCC(COc2cccc(CO)c2)N1 -> CS(=O)(=O)C1CCC(COc2cccc(C=O)c2)N1 + [H][H] | reverse of the hydrogenation of the C=O bond | 12.6 | 4.2 |
| CS(=O)(=O)C1CCC(COc2cccc(C(O)O)c2)N1 -> CS(=O)(=O)C1CCC(COc2cccc(C=O)c2)N1 + O | reverse of the hydration of the carbonyl group | 2.6 | -9.0 |
| CS(=O)(=O)C1CCC(COc2ccc(Cl)c(C=O)c2)N1 + Cl -> CS(=O)(=O)C1CCC(COc2cccc(C=O)c2)N1 + ClCl | reverse of the chlorination of the aromatic ring | 27.0 | 26.3 |
| C=O + Cc1cccc(OCC2CCC(S(C)(=O)=O)N2)c1 -> CS(=O)(=O)C1CCC(COc2cccc(C=O)c2)N1 + C | reverse of the exchange of groups with methane | -14.0 | -12.1 |
| CS(=O)(=O)C1CCC(COc2cccc(C(=O)O)c2)N1 + O -> CS(=O)(=O)C1CCC(COc2cccc(C=O)c2)N1 + OO | reverse of the oxidation of the C(=O)-H group with hydrogen peroxide | 87.3 | 85.5 |
| CS(=O)(=O)C1CCC(=O)c2nc[nH]c21 + [H][H] -> CS(=O)(=O)C1CCC(O)c2nc[nH]c21 | reverse of the loss of hydrogen from the alcohol | -16.2 | -7.5 |
| CS(=O)(=O)C1CCC(O)c2nc(Cl)[nH]c21 + Cl -> CS(=O)(=O)C1CCC(O)c2nc[nH]c21 + ClCl | reverse of the chlorination of the aromatic ring | 27.0 | 26.5 |
| CS(=O)(=O)C1CC=Cc2nc[nH]c21 + O -> CS(=O)(=O)C1CCC(O)c2nc[nH]c21 | reverse of the loss of water | -10.6 | 1.0 |
| CS(=O)(=O)C1CCC(O)c2nc([N+](=O)[O-])[nH]c21 + O -> CS(=O)(=O)C1CCC(O)c2nc[nH]c21 + O[N+](=O)[O-] | reverse of the nitration of the aromatic ring with nitric acid | 25.0 | 23.6 |
| CS(=O)(=O)C1CC(Cl)C(O)c2nc[nH]c21 + Cl -> CS(=O)(=O)C1CCC(O)c2nc[nH]c21 + ClCl | reverse of the chlorination of a saturated carbon | 29.9 | 29.2 |
| CS(=O)(=O)C1c2[nH]cnc2C(O)CC1Cl + Cl -> CS(=O)(=O)C1CCC(O)c2nc[nH]c21 + ClCl | reverse of the chlorination of a saturated carbon | 27.5 | 26.6 |